Computed electron affinities of radicals (isolated molecules, 298.15 K, ±0.03 eV)

{"radical": "[NH]c1cc2cccc(C(F)(F)F)c2[nH]1", "anion": "[NH-]c1cc2cccc(C(F)(F)F)c2[nH]1", "electron_affinity_ev": 2.036}
{"radical": "NC1=Cc2cccc(C(F)(F)F)c2[N]1", "anion": "Nc1cc2cccc(C(F)(F)F)c2[n-]1", "electron_affinity_ev": 2.561}